Geometry and vibrations, computed (gas phase, Å, at the energy minimum)

C=CCCC(Cl)=C=O, C6H7ClO

Harmonic vibrations (cm^-1): 29, 57, 84, 158, 176, 267, 328, 422, 445, 493, 588, 644, 670, 835, 916, 943, 973, 1015, 1027, 1058, 1154, 1230, 1251, 1323, 1333, 1368, 1406, 1458, 1474, 1495, 1696, 2194, 3036, 3043, 3083, 3095, 3138, 3147, 3237
Zero-point energy: 301 kJ/mol
Entropy at 298.15 K (vibrations below 60 cm^-1 counted as 60): 397.2 J/(mol K)
Rotational constants (GHz): 1.925, 1.245, 1.016

15
C=CCCC(Cl)=C=O
C -0.2649 -0.7843 0.8964
C 1.0662 -0.1071 0.9660
H 3.0540 0.0909 0.2938
C -1.3364 0.1158 0.2668
H -0.1838 -1.7044 0.3163
Cl -1.1154 -0.9032 -2.3213
H -0.5992 -1.0591 1.8988
C -1.0744 0.4024 -1.1792
H 2.0665 -1.2695 -0.4760
C 2.1188 -0.4450 0.2233
H -2.3166 -0.3556 0.3572
O -0.4462 2.6380 -2.0478
H 1.1485 0.7316 1.6505
C -0.7315 1.5834 -1.6471
H -1.3855 1.0662 0.8024

C=CCCC=C=O, C6H8O

Harmonic vibrations (cm^-1): 50, 85, 104, 204, 269, 382, 431, 525, 563, 626, 658, 832, 874, 940, 956, 1016, 1032, 1067, 1120, 1140, 1238, 1250, 1321, 1352, 1357, 1432, 1459, 1488, 1494, 1694, 2183, 3030, 3033, 3084, 3093, 3136, 3146, 3207, 3236
Zero-point energy: 324 kJ/mol
Entropy at 298.15 K (vibrations below 60 cm^-1 counted as 60): 367.7 J/(mol K)
Rotational constants (GHz): 6.275, 1.206, 1.089

15
C=CCCC=C=O
H -1.6582 1.3777 -0.2063
H 1.5456 1.1783 -1.7053
C 0.4469 1.4942 0.0630
H -0.7242 0.4020 -1.3402
H -1.0480 -0.1584 1.6446
C 0.1134 -1.5068 0.4613
H -1.9489 -0.9580 0.3740
H 2.3871 2.1783 -0.3981
H 1.1443 -1.2380 0.6379
C -0.7847 0.7279 -0.3011
C -0.9916 -0.4914 0.6056
H 0.4554 1.9505 1.0483
C 1.5177 1.6229 -0.7191
O -0.3368 -3.8371 -0.2477
C -0.1180 -2.7420 0.0832

CC#CC(=C=O)CB(O)O, C6H7BO3

Harmonic vibrations (cm^-1): 17, 43, 52, 71, 102, 165, 212, 276, 280, 357, 430, 449, 459, 514, 543, 586, 597, 656, 708, 797, 858, 986, 1034, 1055, 1057, 1089, 1162, 1226, 1267, 1380, 1403, 1423, 1441, 1456, 1489, 1494, 2181, 2291, 3023, 3049, 3091, 3123, 3126, 3780, 3854
Zero-point energy: 327 kJ/mol
Entropy at 298.15 K (vibrations below 60 cm^-1 counted as 60): 447.8 J/(mol K)
Rotational constants (GHz): 1.270, 0.974, 0.584

17
CC#CC(=C=O)CB(O)O
C -0.5332 -2.0581 2.4887
H 1.0115 0.5399 0.7932
B 1.4501 1.1297 -1.0109
C -2.2104 0.8917 -1.0294
C -0.7212 -1.1905 1.3300
O 1.7076 1.0055 0.3184
C -0.9066 -0.4931 0.3579
H 3.1610 1.9816 -1.3037
C 0.1368 0.6007 -1.7242
H -0.1534 1.3163 -2.4943
H 0.3852 -0.3229 -2.2566
O -3.2336 1.3905 -1.2564
O 2.3830 1.7250 -1.8037
H -0.9135 -3.0583 2.2902
H 0.5236 -2.1387 2.7372
C -1.0322 0.3377 -0.7920
H -1.0547 -1.6571 3.3555